# Conformers (calculated, gas phase, atoms numbered as in the SMILES, hydrogens last, ±0.1 kcal/mol)

## Nc1nsnc1OC(=O)Oc1nncc2nocc12

{"conformer": "1", "shape": "H20-N1-C2-N3 -17°; N5-C6-O7-C8 -111°; C6-O7-C8-O9 14°; O7-C8-O10-C11 65°; C8-O10-C11-N12 12°; hydrogen bond N1-H···N12 2.13 Å", "delta_e_kcal_per_mol": 0.00}
{"conformer": "2", "shape": "H20-N1-C2-N3 139°; N5-C6-O7-C8 -128°; C6-O7-C8-O9 0°; O7-C8-O10-C11 162°; C8-O10-C11-N12 -53°; hydrogen bond N1-H···O9 2.19 Å", "delta_e_kcal_per_mol": 1.71}

## Nc1oc(Cl)c(Br)c1S(=O)(=O)c1cn[nH]n1

{"conformer": "1", "shape": "H17-N1-C2-O3 -28°; C6-C8-S9-O10 179°; C8-S9-C12-C13 -116°; hydrogen bond N1-H···O10 2.08 Å", "delta_e_kcal_per_mol": 0.00}
{"conformer": "2", "shape": "H17-N1-C2-O3 26°; C6-C8-S9-O10 -174°; C8-S9-C12-C13 -115°; hydrogen bond N1-H···O10 2.09 Å", "delta_e_kcal_per_mol": 0.06}
{"conformer": "3", "shape": "H17-N1-C2-O3 -164°; C6-C8-S9-O10 37°; C8-S9-C12-C13 -101°; hydrogen bond N1-H···O11 2.09 Å", "delta_e_kcal_per_mol": 1.20}
{"conformer": "4", "shape": "H17-N1-C2-O3 25°; C6-C8-S9-O10 -36°; C8-S9-C12-C13 165°; hydrogen bond N1-H···O11 2.10 Å", "delta_e_kcal_per_mol": 1.86}

## Nc1oc(NC(F)F)nc1F

{"conformer": "1", "shape": "H12-N1-C2-O3 -115°; O3-C4-N5-C6 -166°; C4-N5-C6-F7 -158°", "delta_e_kcal_per_mol": 0.00}
{"conformer": "2", "shape": "H12-N1-C2-O3 -118°; O3-C4-N5-C6 29°; C4-N5-C6-F7 -165°", "delta_e_kcal_per_mol": 0.75}
{"conformer": "3", "shape": "H12-N1-C2-O3 113°; O3-C4-N5-C6 164°; C4-N5-C6-F7 64°", "delta_e_kcal_per_mol": 3.92}